Calculated electron affinities of radicals (gas phase, 298.15 K, ±1.8 kJ/mol)

radical: anion, electron affinity (kJ/mol)
C=C[CH]S(C)(=O)=O: C=C[CH-]S(C)(=O)=O, 199.3
[CH2]S(=O)(=O)CC=C: C=CCS([CH2-])(=O)=O, 220.9
C=C[CH]S(C)=O: C=C[CH-]S(C)=O, 151.8
[CH2]S(=O)CC=C: C=CCS([CH2-])=O, 177.8